# Acidities, calculated (isolated molecules, 298.15 K, ±1.8 kJ/mol)

## C#CC=NC

ion formed  atom  deprotonation enthalpy (kJ/mol)
[C-]#CC=NC  C     1525

## C#CC=NCCC#N

ion formed       atom  deprotonation enthalpy (kJ/mol)
[C-]#CC=NCCC#N   C     1484
C#CC=NC[CH-]C#N  C     1527

## C#CC=NCCO

ion formed    atom  deprotonation enthalpy (kJ/mol)
[C-]#CC=NCCO  C     1502
C#CC=NCC[O-]  O     1542